**Conformers (computed, gas phase, atoms numbered as in the SMILES, hydrogens last, ±0.1 kcal/mol)**

CS(=O)(=O)[C@@H]1CCC(=O)[C@@H](C(N)=O)C1

conformer,shape,energy above the lowest (kcal/mol)
1,C1-S2-C5-C6 -171°; C8-C10-C11-N12 -54°; C10-C11-N12-H24 180°,0.00
2,C1-S2-C5-C6 -177°; C8-C10-C11-N12 -53°; C10-C11-N12-H24 12°; hydrogen bond N12-H···O9 2.16 Å,0.73
3,C1-S2-C5-C6 -71°; C8-C10-C11-N12 -58°; C10-C11-N12-H24 174°; hydrogen bond N12-H···O9 2.21 Å,1.33

CS(=O)(=O)[C@@H]1CCC(=O)[C@H](C(N)=O)C1

conformer,shape,energy above the lowest (kcal/mol)
1,C1-S2-C5-C6 -176°; C8-C10-C11-N12 -5°; C10-C11-N12-H24 179°; hydrogen bond N12-H···O9 1.92 Å,0.00
2,C1-S2-C5-C6 -178°; C8-C10-C11-N12 34°; C10-C11-N12-H24 -19°; hydrogen bond N12-H···O9 1.93 Å,0.48
3,C1-S2-C5-C6 -64°; C8-C10-C11-N12 -16°; C10-C11-N12-H24 178°; hydrogen bond N12-H···O9 1.94 Å,1.49
4,C1-S2-C5-C6 70°; C8-C10-C11-N12 42°; C10-C11-N12-H24 -29°; hydrogen bond N12-H···O9 1.99 Å,1.58

CS(=O)(=O)[C@@H]1CCC(=O)[C@@H](C=O)C1

conformer,shape,energy above the lowest (kcal/mol)
1,C1-S2-C5-C6 -171°; C8-C10-C11-O12 123°,0.00
2,C1-S2-C5-C6 -176°; C8-C10-C11-O12 130°,1.05
3,C1-S2-C5-C6 -64°; C8-C10-C11-O12 124°,1.09
4,C1-S2-C5-C6 -169°; C8-C10-C11-O12 133°,2.23
5,C1-S2-C5-C6 -57°; C8-C10-C11-O12 130°,2.76

CS(=O)(=O)[C@@H]1CCC(=O)[C@H](C=O)C1

conformer,shape,energy above the lowest (kcal/mol)
1,C1-S2-C5-C6 -176°; C8-C10-C11-O12 -157°,0.00
2,C1-S2-C5-C6 -178°; C8-C10-C11-O12 -134°,0.87
3,C1-S2-C5-C6 69°; C8-C10-C11-O12 -124°,0.98
4,C1-S2-C5-C6 -173°; C8-C10-C11-O12 136°,1.55
5,C1-S2-C5-C6 -63°; C8-C10-C11-O12 -128°,1.66

CS(=O)(=O)[C@@H]1CCC(=O)[C@@H](Cl)C1

conformer,shape,energy above the lowest (kcal/mol)
1,C1-S2-C5-C6 -65°,0.00
2,C1-S2-C5-C6 61°,0.68
3,C1-S2-C5-C6 -69°,2.64
4,C1-S2-C5-C6 -169°,4.10
5,C1-S2-C5-C6 58°,4.51

CS(=O)(=O)[C@@H]1CCC(=O)[C@@H](O)C1

conformer,shape,energy above the lowest (kcal/mol)
1,C1-S2-C5-C6 -170°; C8-C10-O11-H22 -5°; hydrogen bond O11-H···O9 2.02 Å,0.00
2,C1-S2-C5-C6 -67°; C8-C10-O11-H22 -4°; hydrogen bond O11-H···O9 2.02 Å,0.57
3,C1-S2-C5-C6 -172°; C8-C10-O11-H22 -69°,3.14
4,C1-S2-C5-C6 -58°; C8-C10-O11-H22 -12°; hydrogen bond O11-H···O9 2.06 Å,3.35
5,C1-S2-C5-C6 71°; C8-C10-O11-H22 -9°; hydrogen bond O11-H···O9 2.05 Å,3.88